Tautomeric equilibria (computed, gas phase, 298.15 K, ±0.014 to 0.04 eV):

tautomer A	tautomer B	ΔH (A to B) (eV)	ΔG (A to B) (eV)	B at equilibrium (%)
CCCC(=O)c1cccc(C)c1	CCC=C(O)c1cccc(C)c1	0.504	0.502	<1
CC(=O)C(=O)Cc1cccs1	C=C(O)C(=O)Cc1cccs1	0.224	0.270	<1
CC(=O)C(=O)Cc1cccs1	CC(=O)C(O)=Cc1cccs1	-0.168	-0.131	>99
CC(=O)C(=O)Cc1cccs1	C=C(O)C(O)=Cc1cccs1	0.578	0.623	<1
CC(=O)Nc1ccc2c(O)c[nH]c2c1	CC(=O)N=C1C=CC2C(O)=CNC2=C1	1.884	1.901	<1
CC(=O)Nc1ccc2c(O)c[nH]c2c1	CC(=O)Nc1ccc2c(c1)NCC2=O	-0.198	-0.181	>99
CC(=O)Nc1ccc2c(O)c[nH]c2c1	CC(=O)N=C1C=CC2C(=O)CNC2=C1	1.320	1.333	<1
CC(=O)Nc1ccc2c(O)c[nH]c2c1	CC(=O)N=C1C=CC2=C(C1)NCC2=O	0.958	0.961	<1
CSCCC(C)[N+](=O)[O-]	CSCCC(C)=[N+]([O-])O	0.456	0.453	<1
CC(C)(C)c1ccc2nc(C#N)[nH]c2c1	CC(C)(C)c1ccc2[nH]c(C#N)nc2c1	0.006	0.006	44
CC(=O)Nc1cccc(C(=O)OCC=O)c1	CC(O)=Nc1cccc(C(=O)OC=CO)c1	0.772	0.816	<1
CC(=O)Nc1cccc(C(=O)OCC=O)c1	CC(=O)Nc1cccc(C(=O)OC=CO)c1	0.312	0.331	<1
CC(=O)Nc1cccc(C(=O)OCC=O)c1	CC(O)=Nc1cccc(C(=O)OCC=O)c1	0.436	0.461	<1
CC(=O)Nc1cccc(C(=O)OCC=O)c1	C=C(O)Nc1cccc(C(=O)OC=CO)c1	1.326	1.339	<1
CC(=O)C(c1nc(N)c(Cl)c(Br)c1NC(=O)CCO)[N+](=O)[O-]	CC(O)=C(c1[nH]c(=N)c(Cl)c(Br)c1NC(O)=CCO)[N+](=O)[O-]	1.652	1.701	<1
CC(=O)C(c1nc(N)c(Cl)c(Br)c1NC(=O)CCO)[N+](=O)[O-]	C=C(O)C(c1[nH]c(=N)c(Cl)c(Br)c1NC(=O)CCO)[N+](=O)[O-]	1.100	1.153	<1
CC(=O)C(c1nc(N)c(Cl)c(Br)c1NC(=O)CCO)[N+](=O)[O-]	CC(=O)C(=C1NC(=N)C(Cl)C(Br)=C1NC(=O)CCO)[N+](=O)[O-]	1.119	1.139	<1
CC(=O)C(c1nc(N)c(Cl)c(Br)c1NC(=O)CCO)[N+](=O)[O-]	CC(O)=C(c1nc(N)c(Cl)c(Br)c1N=C(O)CCO)[N+](=O)[O-]	0.390	0.455	<1
CC(=O)Oc1cccc(NCCN)c1	C=C(O)Oc1cccc(NCCN)c1	1.115	1.135	<1
acetamidocyclopropane, CC(=O)NC1CC1	C=C(O)NC1CC1	0.964	1.013	<1
acetamidocyclopropane, CC(=O)NC1CC1	CC(O)=NC1CC1	0.474	0.491	<1
CN(C)c1cccc(C(N)=O)c1	CN(C)c1cccc(C(=N)O)c1	0.502	0.516	<1
C=CC(OCC=CCC#N)OC(C)=O	C=CC(OCC=CCC#N)OC(=C)O	1.205	1.228	<1
C=CCC(O)CC(N)=O	C=CCC(O)CC(=N)O	0.600	0.657	<1
C=CCC(O)CC(N)=O	C=CCC(O)C=C(N)O	1.044	1.081	<1